Calculated conformers (gas phase, atoms numbered as in the SMILES, hydrogens last, from a machine-learned potential, ±0.1 kcal/mol):

**CC(C)(C)[C@]1(Oc2nnon2)C[C@H](C(N)=O)CC[C@@H]1CCO**

conformer	shape	ΔE (kcal/mol)
1	C1-C2-C5-O6 58°; C2-C5-O6-C7 -75°; C5-O6-C7-N8 -37°; C12-C13-C14-N15 85°; C13-C14-N15-H35 -7°; C2 on C5 equatorial; O6 on C5 axial; C14 on C13 equatorial; C20 on C19 axial	0.00
2	C1-C2-C5-O6 56°; C2-C5-O6-C7 -109°; C5-O6-C7-N8 39°; C12-C13-C14-N15 122°; C13-C14-N15-H35 -9°; C2 on C5 equatorial; O6 on C5 axial; C14 on C13 equatorial; C20 on C19 axial	1.42
3	C1-C2-C5-O6 70°; C2-C5-O6-C7 -169°; C5-O6-C7-N8 -97°; C12-C13-C14-N15 84°; C13-C14-N15-H35 -10°	2.11
4	C1-C2-C5-O6 -73°; C2-C5-O6-C7 65°; C5-O6-C7-N8 53°; C12-C13-C14-N15 -142°; C13-C14-N15-H35 3°; C2 on C5 equatorial; O6 on C5 axial; C14 on C13 equatorial; C20 on C19 axial	2.16
5	C1-C2-C5-O6 157°; C2-C5-O6-C7 70°; C5-O6-C7-N8 -132°; C12-C13-C14-N15 -63°; C13-C14-N15-H35 -14°; C2 on C5 equatorial; O6 on C5 axial; C14 on C13 equatorial; C20 on C19 axial	4.85

**CC(C)(C)[C@]1(Oc2nnon2)C[C@@H](C(N)=O)CC[C@H]1CCO**

conformer	shape	ΔE (kcal/mol)
1	C1-C2-C5-O6 48°; C2-C5-O6-C7 -106°; C5-O6-C7-N8 -152°; C12-C13-C14-N15 -126°; C13-C14-N15-H35 -180°; C2 on C5 axial; O6 on C5 equatorial; C14 on C13 equatorial; C20 on C19 axial	0.00
2	C1-C2-C5-O6 -72°; C2-C5-O6-C7 -107°; C5-O6-C7-N8 -151°; C12-C13-C14-N15 -127°; C13-C14-N15-H35 2°; C2 on C5 axial; O6 on C5 equatorial; C14 on C13 equatorial; C20 on C19 axial	0.20
3	C1-C2-C5-O6 -96°; C2-C5-O6-C7 72°; C5-O6-C7-N8 -173°; C12-C13-C14-N15 -135°; C13-C14-N15-H35 -173°; C2 on C5 axial; O6 on C5 equatorial; C14 on C13 equatorial; C20 on C19 axial	0.77
4	C1-C2-C5-O6 164°; C2-C5-O6-C7 -105°; C5-O6-C7-N8 -155°; C12-C13-C14-N15 -116°; C13-C14-N15-H35 4°; C2 on C5 axial; O6 on C5 equatorial; C14 on C13 equatorial; C20 on C19 axial	1.50
5	C1-C2-C5-O6 173°; C2-C5-O6-C7 -159°; C5-O6-C7-N8 -49°; C12-C13-C14-N15 -144°; C13-C14-N15-H35 3°	2.05

**CN(Cc1ccccc1)N=O**

conformer	shape	ΔE (kcal/mol)
1	C1-N2-C3-C4 61°; N2-C3-C4-C5 -128°; C1-N2-N10-O11 3°	0.00
2	C1-N2-C3-C4 72°; N2-C3-C4-C5 57°; C1-N2-N10-O11 -176°	0.43
3	C1-N2-C3-C4 -75°; N2-C3-C4-C5 -72°; C1-N2-N10-O11 175°	0.46

**C[C@H]1C[C@]23CCC[C@@H]2N[C@H](C(C)(C)C)[C@@H]3N1**

conformer	shape	ΔE (kcal/mol)
1	N9-C10-C11-C12 -56°	0.00
2	N9-C10-C11-C12 179°	0.87
3	N9-C10-C11-C12 -177°	1.62

**CCc1cc(C(C)=O)ccc1S(N)(=O)=O**

conformer	shape	ΔE (kcal/mol)
1	C1-C2-C3-C4 -83°; C4-C5-C6-C7 180°; C10-C11-S12-N13 -115°; C11-S12-N13-H27 -132°	0.00
2	C1-C2-C3-C4 -83°; C4-C5-C6-C7 2°; C10-C11-S12-N13 -114°; C11-S12-N13-H27 -135°	0.22
3	C1-C2-C3-C4 3°; C4-C5-C6-C7 179°; C10-C11-S12-N13 -115°; C11-S12-N13-H27 -130°	0.52
4	C1-C2-C3-C4 -82°; C4-C5-C6-C7 -3°; C10-C11-S12-N13 4°; C11-S12-N13-H27 -117°	0.75
5	C1-C2-C3-C4 81°; C4-C5-C6-C7 -179°; C10-C11-S12-N13 -3°; C11-S12-N13-H27 118°	0.84

**CC(C)(CSCC(F)F)c1ccc(Br)cc1**

conformer	shape	ΔE (kcal/mol)
1	C1-C2-C4-S5 59°; C2-C4-S5-C6 87°; C4-S5-C6-C7 77°; S5-C6-C7-F8 173°; C1-C2-C10-C11 173°	0.00
2	C1-C2-C4-S5 61°; C2-C4-S5-C6 98°; C4-S5-C6-C7 -109°; S5-C6-C7-F8 179°; C1-C2-C10-C11 -1°	1.02
3	C1-C2-C4-S5 175°; C2-C4-S5-C6 170°; C4-S5-C6-C7 80°; S5-C6-C7-F8 173°; C1-C2-C10-C11 120°	1.47
4	C1-C2-C4-S5 -178°; C2-C4-S5-C6 -103°; C4-S5-C6-C7 -82°; S5-C6-C7-F8 -173°; C1-C2-C10-C11 59°	1.68
5	C1-C2-C4-S5 -60°; C2-C4-S5-C6 97°; C4-S5-C6-C7 80°; S5-C6-C7-F8 172°; C1-C2-C10-C11 123°	1.69